# Electron affinities of radicals (computed, isolated molecules, 298.15 K, ±2 kJ/mol)

radical: anion, electron affinity (kJ/mol)
CS(=O)CC([NH])C1CC1: CS(=O)CC([NH-])C1CC1, 148
CS(=O)[CH]C(N)C1CC1: CS(=O)[CH-]C(N)C1CC1, 170
[CH2]S(=O)CC(N)C1CC1: [CH2-]S(=O)CC(N)C1CC1, 182
[CH2]S(=O)(=O)NCC1CC1: [CH2-]S(=O)(=O)NCC1CC1, 209
C[C](C#N)C(F)(F)F: C[C-](C#N)C(F)(F)F, 230
CS(=O)(=O)[N]CC1CC1: CS(=O)(=O)[N-]CC1CC1, 286
[O]C(=O)c1cnnnc1: O=C([O-])c1cnnnc1, 436